**Calculated deprotonation enthalpies (gas phase, 298.15 K, ±0.4 kcal/mol)**

O=[N+]([O-])C=CCO

ion formed: atom, deprotonation enthalpy (kcal/mol)
O=[N+]([O-])C=CC[O-]: O, 356.3

O=[N+]([O-])NC=CO

O=[N+]([O-])[N-]C=CO: N, 328.1
O=[N+]([O-])NC=C[O-]: O, 333.0